## Calculated effects of one substituent (gas phase, 298.15 K, machine-learned potential, ±2 kJ/mol)

### Bond dissociation enthalpy

substituent,molecule,product,bond dissociation enthalpy (kJ/mol)
methylsulfonyl,CS(=O)(=O)c1cccc(OCCN)c1,CS(=O)(=O)c1cccc(O[CH]CN)c1 + [H],406.3
mercapto,NCCOc1cccc(S)c1,NC[CH]Oc1cccc(S)c1 + [H],405.3
vinyl,C=Cc1cccc(OCCN)c1,C=Cc1cccc(O[CH]CN)c1 + [H],405.1
acetyl,CC(=O)c1cccc(OCCN)c1,CC(=O)c1cccc(O[CH]CN)c1 + [H],407.1
dimethylamino,CN(C)c1cccc(OCCN)c1,CN(C)c1cccc(O[CH]CN)c1 + [H],403.9
cyclopropyl,NCCOc1cccc(C2CC2)c1,NC[CH]Oc1cccc(C2CC2)c1 + [H],407.9
acetamido,CC(=O)Nc1cccc(OCCN)c1,CC(=O)Nc1cccc(O[CH]CN)c1 + [H],406.4
carboxy,NCCOc1cccc(C(=O)O)c1,NC[CH]Oc1cccc(C(=O)O)c1 + [H],406.4
methyl,Cc1cccc(OCCN)c1,Cc1cccc(O[CH]CN)c1 + [H],404.7
tert-butyl,CC(C)(C)c1cccc(OCCN)c1,CC(C)(C)c1cccc(O[CH]CN)c1 + [H],404.4
methoxy,COc1cccc(OCCN)c1,COc1cccc(O[CH]CN)c1 + [H],405.6
cyano,N#Cc1cccc(OCCN)c1,N#Cc1cccc(O[CH]CN)c1 + [H],407.5
hydroxy,NCCOc1cccc(O)c1,NC[CH]Oc1cccc(O)c1 + [H],405.5
trifluoromethyl,NCCOc1cccc(C(F)(F)F)c1,NC[CH]Oc1cccc(C(F)(F)F)c1 + [H],407.3
hydroxymethyl,NCCOc1cccc(CO)c1,NC[CH]Oc1cccc(CO)c1 + [H],404.8
methoxycarbonyl,COC(=O)c1cccc(OCCN)c1,COC(=O)c1cccc(O[CH]CN)c1 + [H],405.0
H,NCCOc1ccccc1,NC[CH]Oc1ccccc1 + [H],404.3
methylthio,CSc1cccc(OCCN)c1,CSc1cccc(O[CH]CN)c1 + [H],400.1
isopropyl,CC(C)c1cccc(OCCN)c1,CC(C)c1cccc(O[CH]CN)c1 + [H],404.1
aminomethyl,NCCOc1cccc(CN)c1,NC[CH]Oc1cccc(CN)c1 + [H],404.2

### Deprotonation enthalpy

substituent,molecule,product,deprotonation enthalpy (kJ/mol)
nitro,CC(CCN)C[N+](=O)[O-],CC([CH-][N+](=O)[O-])CCN,1466.2
acetyl,CC(=O)CC(C)CCN,CC(=O)[CH-]C(C)CCN,1499.0
carboxy,CC(CCN)CC(=O)O,CC([CH-]C(=O)O)CCN,1513.4
methylsulfonyl,CC(CCN)CS(C)(=O)=O,CC([CH-]S(C)(=O)=O)CCN,1537.1
cyano,CC(CC#N)CCN,CC([CH-]C#N)CCN,1560.0
formyl,CC(CC=O)CCN,CC([CH-]C=O)CCN,1487.4
methoxycarbonyl,COC(=O)CC(C)CCN,COC(=O)[CH-]C(C)CCN,1549.9
carbamoyl,CC(CCN)CC(N)=O,CC([CH-]C(N)=O)CCN,1557.9

substituent,molecule,product,deprotonation enthalpy (kJ/mol)
cyano,N#CCC(=O)C(O)[N+](=O)[O-],N#C[CH-]C(=O)C(O)[N+](=O)[O-],1312.8
propynyl,CC#CCC(=O)C(O)[N+](=O)[O-],CC#C[CH-]C(=O)C(O)[N+](=O)[O-],1376.3
formyl,O=CCC(=O)C(O)[N+](=O)[O-],O=C[CH-]C(=O)C(O)[N+](=O)[O-],1321.9
phenyl,O=C(Cc1ccccc1)C(O)[N+](=O)[O-],O=C([CH-]c1ccccc1)C(O)[N+](=O)[O-],1368.3
cyclopropyl,O=C(CC1CC1)C(O)[N+](=O)[O-],O=C([CH-]C1CC1)C(O)[N+](=O)[O-],1414.4
H,CC(=O)C(O)[N+](=O)[O-],[CH2-]C(=O)C(O)[N+](=O)[O-],1423.6